# Reaction energies (computed, isolated molecules, 298.15 K, from a machine-learned potential, ±0.6 kcal/mol)

| reaction | type | reaction enthalpy (kcal/mol) |
| --- | --- | --- |
| CN(C=O)CCl + OO -> CN(CCl)C(=O)O + O | oxidation of the C(=O)-H group with hydrogen peroxide | -82.3 |
| CN(C=O)CCl + O -> CN(C=O)CO + Cl | exchange of chlorine for hydroxyl | 2.4 |
| CN(C=O)CCl + O -> CNCCl + O=CO | hydrolysis of the C(=O)-N bond | 4.5 |
| CN(C=O)CCl + ClCl -> O=CN(CCl)CCl + Cl | chlorination of a saturated carbon | -28.2 |
| C=Cc1ccc(C(C)(C)C)cc1 + Cl -> CC(C)(C)c1ccc(CCCl)cc1 | addition of hydrogen chloride to the C=C bond | -12.9 |
| C=Cc1ccc(C(C)(C)C)cc1 + Cl -> CC(Cl)c1ccc(C(C)(C)C)cc1 | addition of hydrogen chloride to the C=C bond | -14.2 |
| C=Cc1ccc(C(C)(C)C)cc1 + Br -> CC(C)(C)c1ccc(CCBr)cc1 | addition of hydrogen bromide to the C=C bond | -15.1 |
| C=Cc1ccc(C(C)(C)C)cc1 + O[N+](=O)[O-] -> C=Cc1ccc(C(C)(C)C)c([N+](=O)[O-])c1 + O | nitration of the aromatic ring with nitric acid | -23.9 |